Cube of single atoms of H and O, H16O2, computed

Start (Å):
H (1.08, -0.06, -0.02); H (2.05, -0.06, -0.05); H (2.04, 0.90, -0.04); H (2.13, 1.79, 0.01); H (1.30, 2.00, -0.04); H (0.36, 2.08, 0.02); H (0.07, 1.37, -0.04); H (-0.14, -0.01, 1.58); H (1.36, 0.02, 2.01); H (2.13, 0.22, 2.07); H (2.05, 1.20, 2.07); H (1.91, 2.00, 2.13); H (0.90, 2.06, 2.11); H (0.08, 1.93, 1.98); H (0.01, 1.03, 1.98); O (2.07, 0.00, 1.01); H (2.12, 2.13, 1.04); O (-0.03, 2.15, 1.02)

Relaxed: 2 H2O and 6 H2 (hydrogen)
Energy released: 30.6 eV, ±2%

Relaxed positions (Å):
H -0.71 -0.56 -1.48
H 1.55 -0.62 -0.40
H 2.69 0.38 -0.53
H 2.18 2.76 -1.03
H 2.77 2.77 -1.49
H 0.99 1.27 0.80
H -0.66 0.02 -1.02
H 0.37 -1.45 1.88
H 2.67 -0.08 2.75
H 2.57 0.01 3.48
H 0.54 2.81 3.93
H 1.83 4.14 1.56
H 0.20 2.21 4.20
H 0.06 2.04 1.73
H -0.32 -1.47 1.62
O 2.17 -0.10 0.12
H 2.23 4.65 1.93
O 0.35 1.99 0.82

Pair of linked rings of single atoms of S and Zn, Zn13S11

Start (Å):
Zn (4.10, -0.00, 0.02); Zn (3.30, 2.01, -0.07); Zn (2.06, 3.28, -0.08); Zn (0.03, 4.00, -0.06); S (-2.10, 3.57, 0.05); S (-3.32, 1.93, 0.10); S (-3.87, 0.03, -0.01); S (-3.27, -1.93, -0.05); S (-2.11, -3.63, -0.02); Zn (0.04, -3.86, -0.03); Zn (1.92, -3.30, 0.05); Zn (3.56, -2.01, -0.03); S (8.12, 0.02, 0.08); Zn (7.49, -0.09, 1.98); S (5.95, 0.09, 3.31); S (4.15, 0.00, 3.92); Zn (1.89, 0.00, 3.56); S (0.80, -0.00, 1.98); S (0.14, -0.09, -0.04); Zn (0.77, -0.08, -2.08); Zn (2.06, 0.04, -3.55); Zn (4.13, -0.04, -3.93); Zn (6.15, 0.02, -3.26); S (7.39, -0.04, -1.94)

Relaxed: Zn13S11
Energy released: 2365 kJ/mol, ±2%

Heated to 2200 K, 1.5 ps at each temperature: Zn8S6 and Zn5S5

Spider of single atoms of Cl, Na and O, Na13Cl13O13

Start (Å):
O (2.44, -0.05, 0.14); Na (1.39, 1.85, -0.11); Cl (-0.43, 2.11, 0.09); O (-1.85, 0.80, -0.07); Na (-1.93, -0.94, -0.03); Cl (-0.49, -2.10, 0.01); O (1.34, -1.83, 0.08); Na (3.95, 1.77, 1.02); Cl (5.74, 2.41, 1.77); O (6.95, 2.92, 0.12); Na (8.27, 3.44, -1.51); Cl (1.56, 4.01, 0.96); O (2.24, 5.71, 1.68); Na (2.92, 7.06, 0.15); Cl (3.40, 8.44, -1.49); O (-1.65, 4.01, 1.11); Na (-2.46, 5.65, 1.84); Cl (-2.95, 7.00, 0.09); O (-3.50, 8.37, -1.50); Na (-3.95, 1.50, 1.05); Cl (-5.72, 2.36, 1.81); O (-6.99, 2.84, 0.19); Na (-8.45, 3.38, -1.55); Cl (-4.12, -1.69, 1.05); O (-5.64, -2.41, 1.75); Na (-6.98, -2.92, 0.09); Cl (-8.40, -3.50, -1.37); O (-1.59, -4.01, 1.09); Na (-2.22, -5.66, 1.70); Cl (-2.82, -7.06, 0.18); O (-3.31, -8.45, -1.57); Na (1.74, -3.99, 0.98); Cl (2.40, -5.67, 1.83); O (3.09, -6.98, 0.14); Na (3.58, -8.29, -1.44); Cl (4.07, -1.63, 0.93); O (5.74, -2.28, 1.86); Na (7.10, -2.78, 0.08); Cl (8.37, -3.30, -1.59)

Relaxed: Na13Cl13O13
Energy released: 945 kcal/mol, ±2%

Relaxed positions (Å):
O (2.79, -0.70, 0.07); Na (1.12, 0.87, -0.77); Cl (-0.44, 0.76, 2.16); O (-0.46, -0.02, 0.77); Na (-2.19, -1.51, 1.51); Cl (-1.23, -1.76, -1.70); O (0.22, -1.24, -1.72); Na (3.92, 1.06, 1.24); Cl (6.02, 3.15, 0.36); O (4.81, 2.36, -0.52); Na (4.55, 2.05, -2.90); Cl (1.67, 3.38, 2.06); O (1.97, 2.06, 1.06); Na (2.85, 3.61, -0.37); Cl (2.04, 2.56, -2.59); O (-1.77, 0.39, 2.89); Na (-3.58, 1.75, 2.21); Cl (-2.11, 3.13, 0.39); O (-4.21, 4.13, 1.82); Na (-2.47, 0.81, -0.73); Cl (-6.95, 2.72, 1.78); O (-5.49, 2.39, 1.03); Na (-4.48, 3.67, -0.57); Cl (-4.85, -0.96, 1.96); O (-3.94, -0.30, 0.70); Na (-5.80, 0.59, -0.27); Cl (-4.51, 1.61, -2.26); O (-1.43, -2.67, -0.42); Na (-0.84, -4.82, -0.04); Cl (-0.58, -7.15, 1.09); O (1.25, -5.95, 0.03); Na (0.91, -1.92, 0.46); Cl (-0.49, -3.46, 2.77); O (0.64, -3.89, 1.59); Na (1.25, -5.90, 2.38); Cl (4.15, -1.35, -0.39); O (5.29, -0.71, 0.48); Na (6.59, 0.69, -0.79); Cl (6.62, 0.65, -3.29)

Heated to 2200 K, 1.5 ps at each temperature: Na13Cl13O11 and 2 O

Stick-man of single atoms of Be and O, Be12O8

Start (Å):
O (1.71, 0.02, -0.03); Be (1.05, 1.42, -0.01); O (-0.80, 1.50, -0.03); O (-1.65, 0.00, -0.00); Be (-0.84, -1.48, 0.03); Be (0.86, -1.55, -0.05); Be (-0.02, -3.58, -0.06); Be (-0.02, -5.16, -0.12); Be (0.01, -7.07, -0.06); O (-3.98, -0.62, 0.07); Be (-2.50, -1.54, 0.04); Be (-0.98, -2.67, 0.07); Be (2.26, -2.70, -0.10); Be (4.04, -2.16, 0.01); Be (-2.87, -11.56, -0.02); O (-2.01, -10.15, 0.00); O (-1.22, -8.93, 0.08); O (1.31, -8.87, 0.04); Be (2.10, -10.16, -0.02); O (2.80, -11.58, 0.00)

Relaxed: Be12O8
Energy released: 40.2 eV, ±2%